Calculated reaction enthalpies from bond strengths (isolated molecules, 298.15 K, bond dissociation enthalpies in kcal/mol, from a machine-learned potential, ±0.5 kcal/mol):

C=C=CCC(=C)C + N (ammonia) -> C=C(C)CC=C=CN + [H][H] (hydrogen); broken C-H in C=C=CCC(=C)C 90.0, N-H in N (ammonia) 107.2; formed C-N in C=C(C)CC=C=CN 77.1, H-H in [H][H] (hydrogen) 104.1; ΔH 197.2 - 181.2 = 16.0 kcal/mol